Deprotonation enthalpies, calculated (isolated molecules, 298.15 K, ±1.9 kJ/mol)

NNC1CCCNCC1

ion formed	atom	deprotonation enthalpy (kJ/mol)
NNC1CCC[N-]CC1	N	1616.3
N[N-]C1CCCNCC1	N	1620.7
[NH-]NC1CCCNCC1	N	1633.4

NNC1CCCSCC1

ion formed	atom	deprotonation enthalpy (kJ/mol)
N[N-]C1CCCSCC1	N	1606.3
[NH-]NC1CCCSCC1	N	1628.7

NNC1CCOC1

ion formed	atom	deprotonation enthalpy (kJ/mol)
N[N-]C1CCOC1	N	1609.2
[NH-]NC1CCOC1	N	1625.2

NNC1CCOCC1

ion formed	atom	deprotonation enthalpy (kJ/mol)
N[N-]C1CCOCC1	N	1621.0
[NH-]NC1CCOCC1	N	1630.4

NNC1CCSC1NO

ion formed	atom	deprotonation enthalpy (kJ/mol)
NNC1CCSC1N[O-]	O	1518.4
N[N-]C1CCSC1NO	N	1549.2

NNC1CCSCC1

ion formed	atom	deprotonation enthalpy (kJ/mol)
N[N-]C1CCSCC1	N	1609.0
[NH-]NC1CCSCC1	N	1624.4

NNC1CCSCO1

ion formed	atom	deprotonation enthalpy (kJ/mol)
[NH-]NC1CCSCO1	N	1627.7